Computed conformers of CC(C)O[C@@H]1S[C@@H](CC(=O)n2cncn2)N(C=O)[C@@H]2CCC[C@@]12C (isolated molecules, atoms numbered as in the SMILES, hydrogens last, ±0.1 kcal/mol):

conformer: shape | relative energy (kcal/mol)
1: C1-C2-O4-C5 -84°; C2-O4-C5-S6 -82°; S6-C7-C8-C9 179°; C7-C8-C9-O10 -97°; C8-C9-N11-C12 -171° | 0.00
2: C1-C2-O4-C5 -164°; C2-O4-C5-S6 -98°; S6-C7-C8-C9 -48°; C7-C8-C9-O10 -68°; C8-C9-N11-C12 -177° | 1.06
3: C1-C2-O4-C5 -169°; C2-O4-C5-S6 -103°; S6-C7-C8-C9 -31°; C7-C8-C9-O10 112°; C8-C9-N11-C12 175° | 2.26
4: C1-C2-O4-C5 -108°; C2-O4-C5-S6 46°; S6-C7-C8-C9 -160°; C7-C8-C9-O10 90°; C8-C9-N11-C12 171° | 5.43